Electron affinities of radicals, calculated (gas phase, 298.15 K, machine-learned potential, ±0.02 eV)

radical: anion, electron affinity (eV)
- [O]N1CCOC(Cl)C1: [O-]N1CCOC(Cl)C1, 1.025